Bond strengths, calculated (gas phase, 298.15 K, some bonds left out, from a machine-learned potential, ±0.4 kcal/mol)

O=C(CF)c1cccc(Cc2ccccc2)c1:

| bond | radicals formed | bond dissociation enthalpy (kcal/mol) |
| --- | --- | --- |
| C-H | O=C(CF)c1cccc(Cc2cc[c]cc2)c1 + [H] | 113.0 |
| C-H | O=C(CF)c1c[c]cc(Cc2ccccc2)c1 + [H] | 112.8 |
| C-H | O=C(CF)c1cc[c]c(Cc2ccccc2)c1 + [H] | 112.8 |
| C-H | O=C(CF)c1cccc(Cc2[c]cccc2)c1 + [H] | 112.6 |
| C-H | O=C(CF)c1cccc(Cc2c[c]ccc2)c1 + [H] | 112.6 |
| C-H | O=C(CF)c1[c]ccc(Cc2ccccc2)c1 + [H] | 112.0 |
| C-H | O=C(CF)c1[c]c(Cc2ccccc2)ccc1 + [H] | 111.8 |
| C-F | [CH2]C(=O)c1cccc(Cc2ccccc2)c1 + [F] | 102.6 |
| C-C | O=[C]CF + [c]1cccc(Cc2ccccc2)c1 | 97.9 |
| C-C | [CH2]c1cccc(C(=O)CF)c1 + [c]1ccccc1 | 91.2 |
| C-C | O=C(CF)c1c[c]ccc1 + [CH2]c1ccccc1 | 91.2 |
| C-H | O=C([CH]F)c1cccc(Cc2ccccc2)c1 + [H] | 90.8 |
| C-H | O=C(CF)c1cccc([CH]c2ccccc2)c1 + [H] | 83.4 |
| C-C | O=[C]c1cccc(Cc2ccccc2)c1 + [CH2]F | 81.7 |

BrCCCBr:

| bond | radicals formed | bond dissociation enthalpy (kcal/mol) |
| --- | --- | --- |
| C-H | Br[CH]CCBr + [H] | 99.5 |
| C-H | BrC[CH]CBr + [H] | 95.9 |
| C-C | [CH2]Br + [CH2]CBr | 88.1 |
| C-Br | [Br] + [CH2]CCBr | 71.7 |

C#CN1CCN=N1:

| bond | radicals formed | bond dissociation enthalpy (kcal/mol) |
| --- | --- | --- |
| C-H | [C]#CN1CCN=N1 + [H] | 118.4 |
| C-N | [C]#C + C1CN=N[N]1 | 107.2 |
| C-H | C#CN1[CH]CN=N1 + [H] | 91.8 |
| C-H | C#CN1C[CH]N=N1 + [H] | 82.3 |

CO[SiH2]CC(C)=O:

| bond | radicals formed | bond dissociation enthalpy (kcal/mol) |
| --- | --- | --- |
| O-Si | C[O] + CC(=O)C[SiH2] | 115.5 |
| C-H | [CH2]O[SiH2]CC(C)=O + [H] | 97.1 |
| C-H | [CH2]C(=O)C[SiH2]OC + [H] | 96.6 |
| C-H | CO[SiH2][CH]C(C)=O + [H] | 95.0 |
| C-O | [CH3] + CC(=O)C[SiH2][O] | 94.7 |
| Si-H | CO[SiH]CC(C)=O + [H] | 93.1 |
| C-Si | CO[SiH2] + [CH2]C(C)=O | 86.4 |
| C-C | CO[SiH2]C[C]=O + [CH3] | 84.5 |
| C-C | [CH2][SiH2]OC + C[C]=O | 83.7 |

N#CC=CC1CC1O:

| bond | radicals formed | bond dissociation enthalpy (kcal/mol) |
| --- | --- | --- |
| C-C | [C]#N + [CH]=CC1CC1O | 134.6 |
| C-C | [CH]=CC#N + OC1[CH]C1 | 115.7 |
| C-H | N#CC=CC1[CH]C1O + [H] | 109.3 |
| C-H | N#CC=[C]C1CC1O + [H] | 108.2 |
| C-H | N#C[C]=CC1CC1O + [H] | 108.1 |
| C-O | N#CC=CC1[CH]C1 + [OH] | 103.2 |
| C-H | N#CC=CC1C[C]1O + [H] | 102.9 |
| C-H | N#CC=C[C]1CC1O + [H] | 92.7 |

FC(F)(F)C1C2C(Cl)C21:

| bond | radicals formed | bond dissociation enthalpy (kcal/mol) |
| --- | --- | --- |
| C-F | [F] + F[C](F)C1C2C(Cl)C12 | 126.0 |
| C-H | FC(F)(F)C1[C]2C(Cl)C21 + [H] | 113.7 |
| C-H | FC(F)(F)[C]1C2C(Cl)C12 + [H] | 103.3 |
| C-H | FC(F)(F)C1C2[C](Cl)C21 + [H] | 102.3 |
| C-C | F[C](F)F + ClC1C2[CH]C12 | 101.0 |
| C-Cl | FC(F)(F)C1C2[CH]C21 + [Cl] | 86.3 |